Heats of reaction, computed (isolated molecules, 298.15 K, machine-learned potential, ±3 kJ/mol)

| reaction | type | heat of reaction (kJ/mol) | ΔG (kJ/mol) |
| --- | --- | --- | --- |
| N#CC(CN)Oc1ccccc1 + chlorine (ClCl) = N#CC(CN)Oc1ccc(Cl)cc1 + hydrogen chloride (Cl) | chlorination of the aromatic ring | -120 | -117 |
| CC(=O)OCC(O)OC(C)=O + methane (C) = CC(=O)OCO + ethyl acetate (CCOC(C)=O) | exchange of groups with methane | 23 | 12 |